**Calculated conformers (gas phase, atoms numbered as in the SMILES, hydrogens last, machine-learned potential, ±0.004 eV)**

**CN[C@H]1CN(CCCc2cc3nnccc3o2)C[C@H]2CNCC[C@H]21**

| conformer | shape | ΔE (eV) |
| --- | --- | --- |
| 1 | C1-N2-C3-C4 174°; C4-N5-C6-C7 -168°; N5-C6-C7-C8 51°; C6-C7-C8-C9 57°; C7-C8-C9-C10 -110°; N2 on C3 equatorial; C6 on N5 equatorial; C20 on C19 equatorial; C23 on C24 axial; C18 on C19 axial; C3 on C24 equatorial | 0.000 |
| 2 | C1-N2-C3-C4 -42°; C4-N5-C6-C7 -163°; N5-C6-C7-C8 63°; C6-C7-C8-C9 -67°; C7-C8-C9-C10 -67°; N2 on C3 equatorial; C6 on N5 equatorial; C20 on C19 equatorial; C23 on C24 axial; C18 on C19 axial; C3 on C24 equatorial | 0.111 |
| 3 | C1-N2-C3-C4 -43°; C4-N5-C6-C7 -72°; N5-C6-C7-C8 -51°; C6-C7-C8-C9 -55°; C7-C8-C9-C10 109°; N2 on C3 equatorial; C6 on N5 equatorial; C20 on C19 equatorial; C23 on C24 axial; C18 on C19 axial; C3 on C24 equatorial | 0.113 |
| 4 | C1-N2-C3-C4 170°; C4-N5-C6-C7 83°; N5-C6-C7-C8 -61°; C6-C7-C8-C9 -167°; C7-C8-C9-C10 -108°; N2 on C3 equatorial; C6 on N5 equatorial; C20 on C19 equatorial; C23 on C24 axial; C18 on C19 axial; C3 on C24 equatorial | 0.133 |
| 5 | C1-N2-C3-C4 171°; C4-N5-C6-C7 62°; N5-C6-C7-C8 -89°; C6-C7-C8-C9 -178°; C7-C8-C9-C10 -1°; N2 on C3 equatorial; C6 on N5 equatorial; C20 on C19 equatorial; C23 on C24 axial; C18 on C19 axial; C3 on C24 equatorial | 0.141 |

**CN[C@H]1CN(CCCc2cc3nnccc3o2)C[C@H]2CNCC[C@@H]21**

| conformer | shape | ΔE (eV) |
| --- | --- | --- |
| 1 | C1-N2-C3-C4 67°; C4-N5-C6-C7 -68°; N5-C6-C7-C8 -55°; C6-C7-C8-C9 -179°; C7-C8-C9-C10 -118°; N2 on C3 equatorial; C6 on N5 equatorial; C20 on C19 equatorial; C23 on C24 equatorial; C18 on C19 equatorial; C3 on C24 equatorial | 0.000 |
| 2 | C1-N2-C3-C4 68°; C4-N5-C6-C7 -72°; N5-C6-C7-C8 -173°; C6-C7-C8-C9 61°; C7-C8-C9-C10 -123°; N2 on C3 equatorial; C6 on N5 equatorial; C20 on C19 equatorial; C23 on C24 equatorial; C18 on C19 equatorial; C3 on C24 equatorial | 0.041 |
| 3 | C1-N2-C3-C4 69°; C4-N5-C6-C7 -72°; N5-C6-C7-C8 -175°; C6-C7-C8-C9 -179°; C7-C8-C9-C10 -1°; N2 on C3 equatorial; C6 on N5 equatorial; C20 on C19 equatorial; C23 on C24 equatorial; C18 on C19 equatorial; C3 on C24 equatorial | 0.050 |
| 4 | C1-N2-C3-C4 73°; C4-N5-C6-C7 71°; N5-C6-C7-C8 51°; C6-C7-C8-C9 57°; C7-C8-C9-C10 -108°; N2 on C3 equatorial; C6 on N5 axial; C20 on C19 equatorial; C23 on C24 equatorial; C18 on C19 equatorial; C3 on C24 equatorial | 0.081 |
| 5 | C1-N2-C3-C4 134°; C4-N5-C6-C7 -70°; N5-C6-C7-C8 -169°; C6-C7-C8-C9 72°; C7-C8-C9-C10 10°; N2 on C3 equatorial; C6 on N5 equatorial; C20 on C19 equatorial; C23 on C24 equatorial; C18 on C19 equatorial; C3 on C24 equatorial | 0.112 |

**CN[C@H]1CN1C(=O)O[C@]1(C)C[C@@H]2[C@H](C)OCN[C@H]21**

| conformer | shape | ΔE (eV) |
| --- | --- | --- |
| 1 | C1-N2-C3-C4 -145°; C4-N5-C6-O7 37°; N5-C6-O8-C9 180°; C6-O8-C9-C10 -81° | 0.000 |
| 2 | C1-N2-C3-C4 -146°; C4-N5-C6-O7 37°; N5-C6-O8-C9 -178°; C6-O8-C9-C10 76° | 0.038 |
| 3 | C1-N2-C3-C4 96°; C4-N5-C6-O7 45°; N5-C6-O8-C9 -177°; C6-O8-C9-C10 -82° | 0.104 |
| 4 | C1-N2-C3-C4 96°; C4-N5-C6-O7 43°; N5-C6-O8-C9 -178°; C6-O8-C9-C10 -82° | 0.104 |
| 5 | C1-N2-C3-C4 -151°; C4-N5-C6-O7 -123°; N5-C6-O8-C9 175°; C6-O8-C9-C10 77° | 0.124 |

**CN[C@H]1CN[C@H](C(C)C)[C@@H]2CCC[C@H]21**

| conformer | shape | ΔE (eV) |
| --- | --- | --- |
| 1 | C1-N2-C3-C4 81°; N5-C6-C7-C8 152°; N2 on C3 axial; C7 on C6 axial; C11 on C10 equatorial; C13 on C14 equatorial | 0.000 |
| 2 | C1-N2-C3-C4 150°; N5-C6-C7-C8 153°; N2 on C3 axial; C7 on C6 axial; C11 on C10 equatorial; C13 on C14 equatorial | 0.141 |
| 3 | C1-N2-C3-C4 55°; N5-C6-C7-C8 151°; N2 on C3 axial; C7 on C6 axial; C11 on C10 equatorial; C13 on C14 equatorial | 0.144 |
| 4 | C1-N2-C3-C4 144°; N5-C6-C7-C8 61°; N2 on C3 axial; C7 on C6 axial; C11 on C10 equatorial; C13 on C14 equatorial | 0.182 |

**CN[C@H]1CN[C@H](C(C)C)[C@@H]2CCC[C@@H]21**

| conformer | shape | ΔE (eV) |
| --- | --- | --- |
| 1 | C1-N2-C3-C4 79°; N5-C6-C7-C8 -178°; N2 on C3 equatorial; C7 on C6 equatorial; C11 on C10 axial; C13 on C14 equatorial | 0.000 |
| 2 | C1-N2-C3-C4 76°; N5-C6-C7-C8 -180°; N2 on C3 equatorial; C7 on C6 equatorial; C11 on C10 axial; C13 on C14 equatorial | 0.036 |
| 3 | C1-N2-C3-C4 78°; N5-C6-C7-C8 -179°; N2 on C3 equatorial; C7 on C6 equatorial; C11 on C10 axial; C13 on C14 equatorial | 0.081 |
| 4 | C1-N2-C3-C4 -56°; N5-C6-C7-C8 -179°; N2 on C3 equatorial; C7 on C6 equatorial; C11 on C10 axial; C13 on C14 equatorial | 0.083 |

**CN[C@H]1CN[C@@H](C(C)C)[C@H]2CCC[C@H]21**

| conformer | shape | ΔE (eV) |
| --- | --- | --- |
| 1 | C1-N2-C3-C4 77°; N5-C6-C7-C8 -179°; N2 on C3 axial; C7 on C6 equatorial; C11 on C10 axial; C13 on C14 equatorial | 0.000 |
| 2 | C1-N2-C3-C4 77°; N5-C6-C7-C8 -76°; N2 on C3 axial; C7 on C6 equatorial; C11 on C10 axial; C13 on C14 equatorial | 0.071 |
| 3 | C1-N2-C3-C4 73°; N5-C6-C7-C8 -56°; N2 on C3 axial; C7 on C6 equatorial; C11 on C10 axial; C13 on C14 equatorial | 0.080 |
| 4 | C1-N2-C3-C4 79°; N5-C6-C7-C8 54°; N2 on C3 axial; C7 on C6 equatorial; C11 on C10 axial; C13 on C14 equatorial | 0.082 |
| 5 | C1-N2-C3-C4 58°; N5-C6-C7-C8 175° | 0.143 |